Calculated acidities of FC(F)(F)N1CCOC(S)C1 (gas phase, 298.15 K, ±0.5 kcal/mol)

ion formed: atom; deprotonation enthalpy (kcal/mol)
FC(F)(F)N1CCOC([S-])C1: S; 342.3